## Enthalpies of isomers (computed, isolated molecules, 298.15 K)

### C8H9NO2 (±0.9 kJ/mol)

isomer	enthalpy above the lowest of these (kJ/mol)
C=C[C@@H](O/C=C\C#N)C(C)=O	0.0
C=C[C@@H](O/C=C/C#N)C(C)=O	0.8

### C17H24BrClO3S2 (±1.4 kJ/mol)

isomer	enthalpy above the lowest of these (kJ/mol)
CSCC[C@@]1(Br)C[C@](C#CSC2CCC2)(CCO[C@@H](Cl)CC=O)O1	0.0
CSCC[C@@]1(Br)C[C@](C#CSC2CCC2)(CCO[C@H](Cl)CC=O)O1	3.2
CSCC[C@@]1(Br)C[C@@](C#CSC2CCC2)(CCO[C@H](Cl)CC=O)O1	6.4
CSCC[C@@]1(Br)C[C@@](C#CSC2CCC2)(CCO[C@@H](Cl)CC=O)O1	10.2

### C5H9NO2 (±0.8 kJ/mol)

isomer	enthalpy above the lowest of these (kJ/mol)
O=CC/C=N/CCO	0.0
O=CC/C=N\CCO	10.2

### C4H9NOS (±0.7 kJ/mol)

isomer	enthalpy above the lowest of these (kJ/mol)
C/N=C(\O)CSC	0.0
C/N=C(/O)CSC	7.3

### C11H8N6O3 (±4 kJ/mol)

isomer	enthalpy above the lowest of these (kJ/mol)
O=C(CNc1nnno1)Oc1ccc2nccnc2c1	0.0
O=C(CONc1nnon1)c1cccc2nnccc12	360.2

### C15H21NO2 (±1.2 kJ/mol)

isomer	enthalpy above the lowest of these (kJ/mol)
O[C@@H](c1ccccc1)[C@@H]1CNC[C@@H]2CCCO[C@H]21	0.0
O[C@@H](c1ccccc1)[C@@H]1CNC[C@H]2CCCO[C@@H]21	1.8
O[C@@H](c1ccccc1)[C@@H]1CNC[C@@H]2CCCO[C@@H]21	25.6
O[C@@H](c1ccccc1)[C@H]1CNC[C@@H]2CCCO[C@@H]21	34.0

### C14H19N3O4S2 (±1.4 kJ/mol)

isomer	enthalpy above the lowest of these (kJ/mol)
C#C[C@@]1(OC)C[C@@](S)(C(=O)Oc2nnco2)[C@@H](S)C[C@@H]1[C@@H](C)N	0.0
C#C[C@@]1(OC)C[C@@](S)(C(=O)Oc2nnco2)[C@@H](S)C[C@H]1[C@@H](C)N	1.3
C#C[C@@]1(OC)C[C@@](S)(C(=O)Oc2nnco2)[C@H](S)C[C@H]1[C@H](C)N	2.9
C#C[C@@]1(OC)C[C@](S)(C(=O)Oc2nnco2)[C@@H](S)C[C@H]1[C@@H](C)N	5.9

### C10H10N2O2 (±1 kJ/mol)

isomer	enthalpy above the lowest of these (kJ/mol)
Nc1ccc(/N=C/C=C\C(=O)O)cc1	0.0
Nc1ccc(/N=C/C=C/C(=O)O)cc1	6.1
Nc1ccc(/N=C\C=C\C(=O)O)cc1	10.4
Nc1ccc(/N=C\C=C/C(=O)O)cc1	17.7